**Conformers (computed, gas phase, atoms numbered as in the SMILES, hydrogens last, from a machine-learned potential, ±0.1 kcal/mol)**

NC[C@@H]1CC[C@H](C(=O)O)CC1

conformer	shape	relative energy (kcal/mol)
1	H12-N1-C2-C3 -74°; N1-C2-C3-C4 -175°; C5-C6-C7-O8 -130°; C6-C7-O9-H22 178°; C2 on C3 equatorial; C7 on C6 axial	0.00
2	H12-N1-C2-C3 61°; N1-C2-C3-C4 -62°; C5-C6-C7-O8 -131°; C6-C7-O9-H22 178°; C2 on C3 equatorial; C7 on C6 axial	0.15
3	H12-N1-C2-C3 -166°; N1-C2-C3-C4 63°; C5-C6-C7-O8 14°; C6-C7-O9-H22 -177°; C2 on C3 equatorial; C7 on C6 axial	0.96
4	H12-N1-C2-C3 -69°; N1-C2-C3-C4 -66°; C5-C6-C7-O8 -106°; C6-C7-O9-H22 -177°	4.69
5	H12-N1-C2-C3 -69°; N1-C2-C3-C4 -179°; C5-C6-C7-O8 -108°; C6-C7-O9-H22 -177°	5.09

NC[C@@H]1CC[C@@H](CCO)CC1

conformer	shape	relative energy (kcal/mol)
1	H12-N1-C2-C3 74°; N1-C2-C3-C4 63°; C5-C6-C7-C8 -177°; C6-C7-C8-O9 58°; C7-C8-O9-H26 178°; C2 on C3 equatorial; C7 on C6 equatorial	0.00
2	H12-N1-C2-C3 -62°; N1-C2-C3-C4 -175°; C5-C6-C7-C8 -64°; C6-C7-C8-O9 -174°; C7-C8-O9-H26 -61°; C2 on C3 equatorial; C7 on C6 equatorial	0.02
3	H12-N1-C2-C3 -56°; N1-C2-C3-C4 -62°; C5-C6-C7-C8 -63°; C6-C7-C8-O9 -173°; C7-C8-O9-H26 -60°; C2 on C3 equatorial; C7 on C6 equatorial	0.03
4	H12-N1-C2-C3 -59°; N1-C2-C3-C4 63°; C5-C6-C7-C8 -176°; C6-C7-C8-O9 57°; C7-C8-O9-H26 62°; C2 on C3 equatorial; C7 on C6 equatorial	0.05
5	H12-N1-C2-C3 60°; N1-C2-C3-C4 63°; C5-C6-C7-C8 -64°; C6-C7-C8-O9 -173°; C7-C8-O9-H26 -62°; C2 on C3 equatorial; C7 on C6 equatorial	0.57